## Enthalpies of homolysis (calculated, gas phase, 298.15 K, from a machine-learned potential, ±0.03 eV)

### N#Cc1cccc(C(=O)OCS)c1

bond	radicals formed	enthalpy of homolysis (eV)
C-C	[C]#N + O=C(OCS)c1c[c]ccc1	5.763
C-H	N#Cc1[c]c(C(=O)OCS)ccc1 + hydrogen atom, [H]	5.016
C-H	N#Cc1[c]ccc(C(=O)OCS)c1 + hydrogen atom, [H]	4.975
C-H	N#Cc1cc[c]c(C(=O)OCS)c1 + hydrogen atom, [H]	4.963
C-H	N#Cc1c[c]cc(C(=O)OCS)c1 + hydrogen atom, [H]	4.933
C-C	N#Cc1c[c]ccc1 + O=[C]OCS	4.686
C-O	N#Cc1cccc([C]=O)c1 + [O]CS	4.360
C-H	N#Cc1cccc(C(=O)O[CH]S)c1 + hydrogen atom, [H]	4.207
S-H	N#Cc1cccc(C(=O)OC[S])c1 + hydrogen atom, [H]	3.810
C-O	N#Cc1cccc(C([O])=O)c1 + [CH2]S	3.661
C-S	[CH2]OC(=O)c1cccc(C#N)c1 + sulfanyl radical, [SH]	3.226

### N#Cc1cccc(C(=O)OC[N+](=O)[O-])c1

bond	radicals formed	enthalpy of homolysis (eV)
C-C	[C]#N + O=C(OC[N+](=O)[O-])c1c[c]ccc1	5.746
C-H	N#Cc1[c]c(C(=O)OC[N+](=O)[O-])ccc1 + hydrogen atom, [H]	5.017
C-H	N#Cc1[c]ccc(C(=O)OC[N+](=O)[O-])c1 + hydrogen atom, [H]	4.982
C-H	N#Cc1cc[c]c(C(=O)OC[N+](=O)[O-])c1 + hydrogen atom, [H]	4.967
C-H	N#Cc1c[c]cc(C(=O)OC[N+](=O)[O-])c1 + hydrogen atom, [H]	4.944
C-C	N#Cc1c[c]ccc1 + O=[C]OC[N+](=O)[O-]	4.778
C-O	N#Cc1cccc([C]=O)c1 + [O]C[N+](=O)[O-]	4.311
C-H	N#Cc1cccc(C(=O)O[CH][N+](=O)[O-])c1 + hydrogen atom, [H]	4.237
C-O	N#Cc1cccc(C([O])=O)c1 + [CH2][N+](=O)[O-]	3.814
C-N	[CH2]OC(=O)c1cccc(C#N)c1 + O=[N+][O-]	2.509

### N#Cc1cccc(C(=O)OCc2ccccc2)c1

bond	radicals formed	enthalpy of homolysis (eV)
C-C	[C]#N + O=C(OCc1ccccc1)c1c[c]ccc1	5.776
C-H	N#Cc1[c]c(C(=O)OCc2ccccc2)ccc1 + hydrogen atom, [H]	5.011
C-H	N#Cc1[c]ccc(C(=O)OCc2ccccc2)c1 + hydrogen atom, [H]	4.971
C-H	N#Cc1cc[c]c(C(=O)OCc2ccccc2)c1 + hydrogen atom, [H]	4.960
C-H	N#Cc1c[c]cc(C(=O)OCc2ccccc2)c1 + hydrogen atom, [H]	4.928
C-H	N#Cc1cccc(C(=O)OCc2cc[c]cc2)c1 + hydrogen atom, [H]	4.893
C-H	N#Cc1cccc(C(=O)OCc2[c]cccc2)c1 + hydrogen atom, [H]	4.893
C-H	N#Cc1cccc(C(=O)OCc2c[c]ccc2)c1 + hydrogen atom, [H]	4.893
C-C	N#Cc1c[c]ccc1 + O=[C]OCc1ccccc1	4.659
C-C	[CH2]OC(=O)c1cccc(C#N)c1 + phenyl radical, [c]1ccccc1	4.428
C-O	N#Cc1cccc([C]=O)c1 + [O]Cc1ccccc1	4.406
C-H	N#Cc1cccc(C(=O)O[CH]c2ccccc2)c1 + hydrogen atom, [H]	3.761
C-O	N#Cc1cccc(C([O])=O)c1 + benzyl radical, [CH2]c1ccccc1	3.392